Computed bond dissociation enthalpies (gas phase, 298.15 K, from a machine-learned potential, ±0.019 eV)

CN(C)CN=C=S:

| bond | radicals formed | bond dissociation enthalpy (eV) |
| --- | --- | --- |
| C-N | [CH3] + C[N]CN=C=S | 3.565 |
| C-N | C[N]C + [CH2]N=C=S | 3.191 |
| C-N | [CH2]N(C)C + [N]=C=S | 2.987 |
| C-H | [CH2]N(C)CN=C=S + [H] | 4.095 |
| C-H | CN(C)[CH]N=C=S + [H] | 3.726 |

C#CC(C)=C=O:

| bond | radicals formed | bond dissociation enthalpy (eV) |
| --- | --- | --- |
| C-C | [C]#C + C[C]=C=O | 5.450 |
| C-C | C#C[C]=C=O + [CH3] | 3.572 |
| C-H | [C]#CC(C)=C=O + [H] | 5.276 |
| C-H | C#CC([CH2])=C=O + [H] | 4.003 |

C=Cc1ccoc1:

| bond | radicals formed | bond dissociation enthalpy (eV) |
| --- | --- | --- |
| C-C | [CH]=C + [c]1ccoc1 | 5.360 |
| C-H | [CH]=Cc1ccoc1 + [H] | 4.840 |
| C-H | C=[C]c1ccoc1 + [H] | 4.569 |
| C-H | C=Cc1[c]coc1 + [H] | 5.198 |
| C-H | C=Cc1c[c]oc1 + [H] | 5.193 |
| C-H | C=Cc1[c]occ1 + [H] | 5.201 |

COCC=CC(=O)CN:

| bond | radicals formed | bond dissociation enthalpy (eV) |
| --- | --- | --- |
| C-O | [CH3] + NCC(=O)C=CC[O] | 3.658 |
| C-O | C[O] + [CH2]C=CC(=O)CN | 2.957 |
| C-C | [CH2]OC + [CH]=CC(=O)CN | 4.244 |
| C-C | [CH]=CCOC + NC[C]=O | 4.207 |
| C-C | COCC=C[C]=O + [CH2]N | 3.343 |
| C-N | [CH2]C(=O)C=CCOC + [NH2] | 3.485 |
| C-H | [CH2]OCC=CC(=O)CN + [H] | 4.218 |
| C-H | CO[CH]C=CC(=O)CN + [H] | 3.322 |
| C-H | COC[C]=CC(=O)CN + [H] | 4.744 |
| C-H | COCC=[C]C(=O)CN + [H] | 4.850 |
| C-H | COCC=CC(=O)[CH]N + [H] | 3.254 |
| N-H | COCC=CC(=O)C[NH] + [H] | 4.343 |